Acidities (computed, gas phase, 298.15 K, ±2 kJ/mol)

**CNC(=O)NCF**

ion formed: atom; deprotonation enthalpy (kJ/mol)
CNC(=O)[N-]CF: N; 1482.4
C[N-]C(=O)NCF: N; 1483.5

**CNC(=O)NCN(C)C**

CNC(=O)[N-]CN(C)C: N; 1499.5
C[N-]C(=O)NCN(C)C: N; 1502.6

**COCNC(=O)NCF**

COCNC(=O)[N-]CF: N; 1460.5
COC[N-]C(=O)NCF: N; 1472.6

**CSCNC(=O)NCF**

CSC[N-]C(=O)NCF: N; 1450.2
CSCNC(=O)[N-]CF: N; 1453.5

**CSCNC(=O)NCO**

CSC[N-]C(=O)NCO: N; 1454.4
CSCNC(=O)[N-]CO: N; 1460.0
CSCNC(=O)NC[O-]: O; 1472.6

**CSCNC(=O)NCS**

CSCNC(=O)NC[S-]: S; 1410.5
CSCNC(=O)[N-]CS: N; 1446.0
CSC[N-]C(=O)NCS: N; 1451.3